Calculated forces (±0.2 kcal/mol/Å), one bond to hydrogen stretched or pressed. Atoms in the order of the SMILES, hydrogens last

molecule	bond	relaxed length (Å)	length (Å)	force on H, away from its neighbour (kcal/mol/Å)	energy above the relaxed shape (kcal/mol)
O=C(O)[C@@H](CCl)Cc1ccncc1	C7–H18	1.088	1.415	-104.8	23.1
C=C[C@@H]1NC(=O)[C@@H]1c1ccc(C#N)cc1	C3–H19	1.091	1.308	-87.9	11.8
CC(=O)C1COOC1	C1–H9	1.090	1.417	-103.8	23.0